**Calculated bond lengths and angles of Nc1cnc(O)nc1 (gas phase, atoms numbered as in the SMILES, hydrogens last)**

bond: length (Å)
- N1-C2: 1.400
- C2:C3: 1.393
- C3:N4: 1.330
- N4:C5: 1.326
- C5-O6: 1.344
- C5:N7: 1.328
- N7:C8: 1.333
- C8:C2: 1.390
- N1-H9: 1.007
- N1-H10: 1.007
- C3-H11: 1.084
- O6-H12: 0.963
- C8-H13: 1.084

angle: value (degrees)
- N1-C2-C3: 122.2
- N1-C2-C8: 122.4
- C3-C2-C8: 115.3
- C2-C3-N4: 123.2
- C3-N4-C5: 115.6
- N4-C5-O6: 115.7
- N4-C5-N7: 127.1
- O6-C5-N7: 117.2
- C5-N7-C8: 116.2
- N7-C8-C2: 122.6